Conformers (calculated, gas phase, atoms numbered as in the SMILES, hydrogens last, from a machine-learned potential, ±0.004 eV):

**CC(=O)C[C@H]1C[C@@H]1CC#N**

conformer: shape | relative energy (eV)
1: C1-C2-C4-C5 -174°; C2-C4-C5-C6 -148°; C6-C7-C8-C9 -32° | 0.000
2: C1-C2-C4-C5 -170°; C2-C4-C5-C6 -147°; C6-C7-C8-C9 -31° | 0.000
3: C1-C2-C4-C5 179°; C2-C4-C5-C6 -153°; C6-C7-C8-C9 84° | 0.010
4: C1-C2-C4-C5 -86°; C2-C4-C5-C6 -146°; C6-C7-C8-C9 -38° | 0.031
5: C1-C2-C4-C5 180°; C2-C4-C5-C6 87°; C6-C7-C8-C9 -153° | 0.037

**CC(=O)C[C@H]1C[C@@H]1CCl**

1: C1-C2-C4-C5 179°; C2-C4-C5-C6 -155°; C6-C7-C8-Cl9 82° | 0.000
2: C1-C2-C4-C5 -56°; C2-C4-C5-C6 -143°; C6-C7-C8-Cl9 -148° | 0.012
3: C1-C2-C4-C5 -179°; C2-C4-C5-C6 87°; C6-C7-C8-Cl9 -151° | 0.016
4: C1-C2-C4-C5 85°; C2-C4-C5-C6 -161°; C6-C7-C8-Cl9 -152° | 0.018
5: C1-C2-C4-C5 72°; C2-C4-C5-C6 76°; C6-C7-C8-Cl9 -148° | 0.037